One bond to hydrogen stretched or pressed: calculated positions (Å) and forces (kJ/mol/Å, ±0.9); atoms in the order of the SMILES, hydrogens last

molecule,bond,relaxed length (Å),length (Å),"force on H, away from its neighbour (kJ/mol/Å)",energy above the relaxed shape (kJ/mol)
CN(C)c1ccc(OC(F)(F)F)[nH]1,C1–H15,1.086,0.999,368.4,14.9
NC(=O)/C=N\OC(=O)C[N+](=O)[O-],N1–H13,1.003,0.924,464.7,17.0
C#CCOC(=S)CP(C)C,C3–H12,1.089,1.306,-375.3,50.1
CP(C)[C@H](O)C[Si](C)(C)C,C9–H26,1.088,1.002,360.5,14.4
C#CC/N=C(/CCCO)OC,C11–H23,1.089,0.958,620.3,35.7
C=CC[C@H]1NC(=O)[C@@H]1N,C1–H11,1.083,1.407,-456.9,100.2
N#C/C=C/C=C\C=C\Br,C5–H12,1.084,0.997,372.9,14.9

CN(C)c1ccc(OC(F)(F)F)[nH]1:

{"atoms": ["C", "N", "C", "C", "C", "C", "C", "O", "C", "F", "F", "F", "N", "H", "H", "H", "H", "H", "H", "H", "H", "H"],
 "positions": [[2.983, 0.194, -0.201], [1.798, -0.643, -0.145], [1.631, -1.395, -1.385], [0.656, 0.076, 0.227], [0.412, 1.422, 0.366], [-0.928, 1.573, 0.844], [-1.434, 0.316, 0.959], [-2.65, -0.141, 1.414], [-3.664, -0.089, 0.518], [-3.967, 1.156, 0.166], [-3.384, -0.761, -0.598], [-4.722, -0.637, 1.086], [-0.487, -0.599, 0.582], [3.848, -0.438, -0.392], [3.107, 0.657, 0.676], [2.923, 0.948, -0.996], [2.493, -2.045, -1.523], [1.543, -0.732, -2.255], [0.739, -2.015, -1.334], [1.106, 2.214, 0.151], [-1.452, 2.488, 1.057], [-0.563, -1.591, 0.709]],
 "forces": [[-38.8, -162.2, -306.1], [-2.1, -4.2, -6.2], [-5.0, 1.2, 0.8], [2.0, 1.2, -0.6], [2.9, -2.6, -1.1], [-4.4, 1.6, 1.5], [3.7, 2.0, -1.0], [-3.2, -1.2, -0.1], [-0.3, -0.3, 1.6], [-0.1, -1.1, 0.2], [-0.1, -0.1, 0.0], [1.7, 1.6, -1.4], [-1.5, 2.9, 0.9], [-3.4, -0.3, -4.7], [45.1, 170.3, 323.5], [-0.2, -2.7, -7.1], [2.6, -1.7, -0.3], [-0.2, -0.3, 0.6], [0.5, 0.1, -0.4], [-0.8, 0.0, 0.0], [1.3, -2.0, -0.3], [0.4, -2.5, 0.0]]}

NC(=O)/C=N\OC(=O)C[N+](=O)[O-]:

{"atoms": ["N", "C", "O", "C", "N", "O", "C", "O", "C", "N", "O", "O", "H", "H", "H", "H", "H"],
 "positions": [[-0.927, 1.59, 1.172], [-0.671, 2.45, 0.169], [-0.552, 3.653, 0.31], [-0.578, 1.926, -1.244], [-0.217, 0.809, -1.741], [0.097, -0.12, -0.708], [0.429, -1.337, -1.202], [0.469, -1.668, -2.343], [0.763, -2.297, -0.074], [0.7, -1.657, 1.268], [1.751, -1.34, 1.792], [-0.416, -1.476, 1.739], [-0.901, 0.673, 1.063], [-0.96, 1.972, 2.1], [-0.799, 2.675, -1.993], [0.038, -3.105, -0.083], [1.772, -2.671, -0.216]],
 "forces": [[-9.0, 453.0, 55.2], [-0.3, 4.2, -0.3], [-0.6, -1.6, -0.1], [0.0, 2.0, -0.3], [1.0, -3.1, 2.0], [-1.8, 4.2, 0.2], [-0.7, -0.6, -0.1], [-0.1, 0.8, 0.7], [2.7, -2.7, 0.3], [-3.7, 2.1, 0.7], [2.1, 0.3, 0.0], [0.5, -1.3, 0.0], [12.0, -461.1, -56.9], [-0.3, 2.4, -2.0], [0.1, 0.2, 0.9], [0.2, 0.7, -0.1], [-2.1, 0.9, 0.0]]}

C#CCOC(=S)CP(C)C:

{"atoms": ["C", "C", "C", "O", "C", "S", "C", "P", "C", "C", "H", "H", "H", "H", "H", "H", "H", "H", "H", "H", "H"],
 "positions": [[1.101, 2.438, 3.442], [0.292, 1.959, 2.691], [-0.709, 1.413, 1.787], [-0.236, 0.135, 1.338], [-1.011, -0.542, 0.484], [-2.466, -0.032, -0.062], [-0.328, -1.794, 0.069], [0.761, -1.629, -1.444], [1.526, 0.017, -1.172], [-0.461, -1.184, -2.732], [1.819, 2.856, 4.104], [-1.861, 1.259, 2.383], [-0.865, 2.061, 0.926], [-1.064, -2.56, -0.171], [0.313, -2.147, 0.875], [2.164, 0.233, -2.029], [2.148, 0.0, -0.279], [0.787, 0.814, -1.078], [0.085, -0.982, -3.653], [-1.128, -2.026, -2.913], [-1.058, -0.31, -2.469]],
 "forces": [[4.2, 2.4, 3.0], [-22.6, -10.5, -2.9], [-269.4, -52.6, 154.5], [-17.1, 26.0, 17.7], [-5.4, -5.3, -7.8], [1.5, -1.5, 0.0], [-2.8, -0.9, -1.0], [1.1, -1.2, 1.5], [-1.7, 2.3, -2.2], [-3.1, 1.0, 1.1], [-0.7, -0.1, -0.9], [329.5, 46.0, -173.8], [-19.8, -4.7, 9.3], [1.1, 1.4, 0.5], [0.9, -0.6, 0.9], [0.4, -0.2, 0.5], [0.8, -0.1, 1.0], [0.6, -1.0, 0.1], [0.9, 0.4, -1.2], [0.9, 0.7, 0.0], [0.8, -1.5, -0.3]]}

CP(C)[C@H](O)C[Si](C)(C)C:

{"atoms": ["C", "P", "C", "C", "O", "C", "Si", "C", "C", "C", "H", "H", "H", "H", "H", "H", "H", "H", "H", "H", "H", "H", "H", "H", "H", "H", "H", "H", "H"],
 "positions": [[1.688, -0.715, 2.687], [2.185, 0.613, 1.521], [1.854, 2.072, 2.593], [0.673, 0.679, 0.436], [-0.566, 0.814, 1.137], [0.562, -0.566, -0.429], [-0.946, -0.601, -1.565], [-1.211, 1.104, -2.282], [-2.468, -1.161, -0.643], [-0.587, -1.814, -2.943], [0.656, -0.596, 3.016], [1.807, -1.691, 2.219], [2.35, -0.682, 3.553], [0.912, 1.991, 3.14], [1.848, 2.981, 1.99], [2.656, 2.167, 3.323], [0.818, 1.553, -0.214], [-0.538, 1.627, 1.645], [1.465, -0.643, -1.042], [0.541, -1.456, 0.208], [-2.043, 1.103, -2.988], [-0.327, 1.454, -2.818], [-1.441, 1.824, -1.496], [-2.314, -2.147, -0.202], [-3.327, -1.228, -1.312], [-2.687, -0.523, 0.098], [-0.375, -2.808, -2.546], [-1.44, -1.903, -3.618], [0.275, -1.502, -3.535]],
 "forces": [[2.2, -0.4, 0.9], [-0.4, -1.0, -0.3], [0.1, 0.2, 0.1], [0.6, 1.4, 0.3], [-1.1, -2.5, -0.9], [1.0, 0.7, -0.7], [0.3, -4.6, -2.9], [-2.5, 0.7, -0.7], [71.9, -217.8, -253.0], [3.7, 2.6, -0.7], [-1.1, 0.4, 0.2], [-0.2, 0.0, -0.6], [-0.6, 0.7, -0.2], [0.0, 0.2, 0.0], [0.0, -0.2, 0.0], [-0.2, 0.0, -0.3], [-0.4, -0.9, 0.2], [0.0, 1.3, 0.9], [-0.4, -0.4, 0.3], [0.1, -0.6, -0.1], [0.6, -0.3, 1.1], [1.1, 0.5, 0.3], [0.4, -0.5, -1.0], [2.0, -4.5, -5.2], [3.7, -3.5, -3.7], [-78.1, 230.2, 266.2], [-0.2, -0.7, 0.4], [-1.0, -0.3, -0.8], [-1.2, -0.6, 0.8]]}

C#CC/N=C(/CCCO)OC:

{"atoms": ["C", "C", "C", "N", "C", "C", "C", "C", "O", "O", "C", "H", "H", "H", "H", "H", "H", "H", "H", "H", "H", "H", "H", "H"],
 "positions": [[2.702, -3.568, 0.239], [1.661, -2.974, 0.12], [0.387, -2.27, -0.01], [0.593, -0.897, -0.461], [-0.444, -0.168, -0.558], [-0.295, 1.276, -0.945], [-0.061, 2.185, 0.268], [1.074, 1.687, 1.159], [2.239, 1.372, 0.426], [-1.66, -0.679, -0.241], [-2.826, 0.116, -0.432], [3.623, -4.086, 0.344], [-0.255, -2.806, -0.714], [-0.134, -2.285, 0.951], [0.579, 1.329, -1.589], [-1.15, 1.625, -1.52], [0.181, 3.181, -0.108], [-0.966, 2.277, 0.874], [0.738, 0.818, 1.733], [1.345, 2.465, 1.871], [2.074, 0.511, 0.015], [-2.771, 1.048, 0.127], [-2.966, 0.302, -1.361], [-3.649, -0.482, -0.059]],
 "forces": [[1.1, -0.8, 0.3], [3.0, -1.2, 0.1], [-3.9, -0.3, -0.2], [-0.7, 1.7, 0.0], [-3.8, -4.7, 1.1], [1.9, -3.1, 0.9], [1.6, 3.4, 1.0], [2.2, -1.1, -2.6], [-2.5, 0.7, 1.2], [14.3, -5.6, 4.8], [75.6, -108.2, 575.8], [-2.5, 1.7, -0.6], [1.2, 0.5, 1.4], [0.8, 0.1, -1.5], [-0.7, 0.4, 0.5], [-1.9, 1.4, -1.8], [-0.3, -1.6, 0.4], [-0.2, -0.2, -0.5], [-0.2, -0.7, 0.3], [-0.7, 0.4, 0.4], [0.3, 0.3, 0.0], [-0.4, -2.2, 11.1], [-85.3, 118.5, -602.9], [0.9, 0.5, 10.9]]}

C=CC[C@H]1NC(=O)[C@@H]1N:

{"atoms": ["C", "C", "C", "C", "N", "C", "O", "C", "N", "H", "H", "H", "H", "H", "H", "H", "H", "H", "H"],
 "positions": [[1.772, -2.349, -1.102], [1.391, -1.777, 0.039], [0.023, -1.223, 0.288], [0.054, 0.289, 0.409], [0.378, 1.003, -0.83], [-0.746, 1.782, -0.842], [-1.109, 2.695, -1.536], [-1.301, 1.044, 0.402], [-1.637, 1.783, 1.592], [2.779, -2.715, -1.241], [0.868, -2.513, -2.168], [2.112, -1.667, 0.844], [-0.39, -1.63, 1.214], [-0.644, -1.499, -0.531], [0.68, 0.6, 1.249], [1.205, 1.007, -1.404], [-2.126, 0.386, 0.136], [-2.543, 2.218, 1.487], [-0.972, 2.529, 1.747]],
 "forces": [[-255.0, -40.9, -287.0], [-33.9, -4.3, -32.4], [-2.6, 3.5, 2.2], [0.6, -0.6, 1.2], [2.1, -0.9, 0.1], [0.2, -1.0, -1.2], [-0.7, 1.3, -0.4], [1.0, 1.0, 1.1], [1.5, -0.6, 1.2], [-11.3, -7.0, -25.9], [293.1, 53.8, 346.4], [5.1, -4.2, -6.0], [0.4, 0.4, 1.5], [3.7, -1.3, 0.0], [-0.1, 1.2, 0.0], [-1.3, 0.2, 0.0], [-1.4, -1.2, -0.7], [-0.6, 0.9, -0.2], [-0.7, -0.3, 0.0]]}

N#C/C=C/C=C\C=C\Br:

{"atoms": ["N", "C", "C", "C", "C", "C", "C", "C", "Br", "H", "H", "H", "H", "H", "H"],
 "positions": [[-0.243, -2.813, -3.689], [-0.595, -2.406, -2.663], [-1.045, -1.919, -1.401], [-0.419, -0.911, -0.763], [-0.868, -0.409, 0.513], [-0.29, 0.594, 1.21], [0.881, 1.345, 0.81], [1.359, 2.329, 1.58], [2.869, 3.336, 1.115], [-1.918, -2.395, -0.976], [0.45, -0.466, -1.229], [-1.675, -0.847, 0.901], [-0.734, 0.872, 2.158], [1.378, 1.115, -0.122], [0.918, 2.615, 2.522]],
 "forces": [[1.0, -0.4, -1.7], [-1.8, -0.6, 1.6], [1.0, 3.0, 1.7], [6.3, 2.8, -2.3], [288.6, 156.1, -140.4], [7.8, 3.1, -5.1], [-1.5, 1.2, 2.3], [3.1, 0.1, -2.1], [-1.0, -0.9, 0.0], [0.0, -0.6, -0.8], [0.3, -0.8, -1.7], [-301.6, -163.6, 146.0], [-1.0, -0.2, 0.9], [-0.1, 0.0, -0.4], [-1.0, 0.8, 2.0]]}